# Bond dissociation enthalpies (calculated, isolated molecules, 298.15 K, ±2 kJ/mol)

## NC(F)CB(O)O

{"bond": "C-C", "radicals_formed": "N[CH]F + [CH2]B(O)O", "bond_dissociation_enthalpy_kj_per_mol": 383.4}
{"bond": "C-H", "radicals_formed": "NC(F)[CH]B(O)O + [H] (hydrogen atom)", "bond_dissociation_enthalpy_kj_per_mol": 409.3}
{"bond": "C-N", "radicals_formed": "[NH2] (amino radical) + OB(O)C[CH]F", "bond_dissociation_enthalpy_kj_per_mol": 409.5}
{"bond": "C-H", "radicals_formed": "N[C](F)CB(O)O + [H] (hydrogen atom)", "bond_dissociation_enthalpy_kj_per_mol": 418.8}
{"bond": "N-H", "radicals_formed": "[NH]C(F)CB(O)O + [H] (hydrogen atom)", "bond_dissociation_enthalpy_kj_per_mol": 437.1}
{"bond": "C-B", "radicals_formed": "[CH2]C(N)F + O[B]O", "bond_dissociation_enthalpy_kj_per_mol": 455.5}
{"bond": "O-H", "radicals_formed": "NC(F)CB([O])O + [H] (hydrogen atom)", "bond_dissociation_enthalpy_kj_per_mol": 484.2}
{"bond": "C-F", "radicals_formed": "N[CH]CB(O)O + [F] (fluorine atom)", "bond_dissociation_enthalpy_kj_per_mol": 487.5}
{"bond": "B-O", "radicals_formed": "NC(F)C[B]O + [OH] (hydroxyl radical)", "bond_dissociation_enthalpy_kj_per_mol": 630.9}

## CC(=O)NC=CCc1ccncc1

{"bond": "C-H", "radicals_formed": "CC(=O)NC=C[CH]c1ccncc1 + [H] (hydrogen atom)", "bond_dissociation_enthalpy_kj_per_mol": 335.1}
{"bond": "C-N", "radicals_formed": "C[C]=O (acetyl radical) + [NH]C=CCc1ccncc1", "bond_dissociation_enthalpy_kj_per_mol": 339.0}
{"bond": "C-C", "radicals_formed": "[CH2]C=CNC(C)=O + [c]1ccncc1", "bond_dissociation_enthalpy_kj_per_mol": 359.0}
{"bond": "C-C", "radicals_formed": "[CH3] (methyl radical) + O=[C]NC=CCc1ccncc1", "bond_dissociation_enthalpy_kj_per_mol": 374.9}
{"bond": "C-C", "radicals_formed": "[CH]=CNC(C)=O + [CH2]c1ccncc1", "bond_dissociation_enthalpy_kj_per_mol": 380.3}
{"bond": "N-H", "radicals_formed": "CC(=O)[N]C=CCc1ccncc1 + [H] (hydrogen atom)", "bond_dissociation_enthalpy_kj_per_mol": 391.0}
{"bond": "C-H", "radicals_formed": "[CH2]C(=O)NC=CCc1ccncc1 + [H] (hydrogen atom)", "bond_dissociation_enthalpy_kj_per_mol": 409.7}
{"bond": "C-H", "radicals_formed": "CC(=O)NC=CCc1c[c]ncc1 + [H] (hydrogen atom)", "bond_dissociation_enthalpy_kj_per_mol": 448.3}
{"bond": "C-H", "radicals_formed": "CC(=O)N[C]=CCc1ccncc1 + [H] (hydrogen atom)", "bond_dissociation_enthalpy_kj_per_mol": 459.4}
{"bond": "C-H", "radicals_formed": "CC(=O)NC=[C]Cc1ccncc1 + [H] (hydrogen atom)", "bond_dissociation_enthalpy_kj_per_mol": 461.8}
{"bond": "C-N", "radicals_formed": "CC([NH])=O + [CH]=CCc1ccncc1", "bond_dissociation_enthalpy_kj_per_mol": 462.3}
{"bond": "C-H", "radicals_formed": "CC(=O)NC=CCc1[c]cncc1 + [H] (hydrogen atom)", "bond_dissociation_enthalpy_kj_per_mol": 473.1}

## O=C(O)c1c[nH]c(Cc2ccccc2)n1

{"bond": "C-H", "radicals_formed": "O=C(O)c1c[nH]c([CH]c2ccccc2)n1 + [H] (hydrogen atom)", "bond_dissociation_enthalpy_kj_per_mol": 349.0}
{"bond": "C-C", "radicals_formed": "[CH2]c1nc(C(=O)O)c[nH]1 + [c]1ccccc1 (phenyl radical)", "bond_dissociation_enthalpy_kj_per_mol": 386.8}
{"bond": "N-H", "radicals_formed": "O=C(O)C1=C[N]C(Cc2ccccc2)=N1 + [H] (hydrogen atom)", "bond_dissociation_enthalpy_kj_per_mol": 410.2}
{"bond": "C-C", "radicals_formed": "O=C(O)c1c[nH][c]n1 + [CH2]c1ccccc1 (benzyl radical)", "bond_dissociation_enthalpy_kj_per_mol": 417.6}
{"bond": "C-O", "radicals_formed": "O=[C]c1c[nH]c(Cc2ccccc2)n1 + [OH] (hydroxyl radical)", "bond_dissociation_enthalpy_kj_per_mol": 464.6}
{"bond": "O-H", "radicals_formed": "[O]C(=O)c1c[nH]c(Cc2ccccc2)n1 + [H] (hydrogen atom)", "bond_dissociation_enthalpy_kj_per_mol": 465.3}
{"bond": "C-H", "radicals_formed": "O=C(O)c1c[nH]c(Cc2[c]cccc2)n1 + [H] (hydrogen atom)", "bond_dissociation_enthalpy_kj_per_mol": 471.7}
{"bond": "C-H", "radicals_formed": "O=C(O)c1c[nH]c(Cc2c[c]ccc2)n1 + [H] (hydrogen atom)", "bond_dissociation_enthalpy_kj_per_mol": 472.6}
{"bond": "C-H", "radicals_formed": "O=C(O)c1c[nH]c(Cc2cc[c]cc2)n1 + [H] (hydrogen atom)", "bond_dissociation_enthalpy_kj_per_mol": 473.7}
{"bond": "C-C", "radicals_formed": "O=[C]O + [c]1c[nH]c(Cc2ccccc2)n1", "bond_dissociation_enthalpy_kj_per_mol": 475.6}
{"bond": "C-H", "radicals_formed": "O=C(O)c1[c][nH]c(Cc2ccccc2)n1 + [H] (hydrogen atom)", "bond_dissociation_enthalpy_kj_per_mol": 511.8}